Conformers (computed, isolated molecules, atoms numbered as in the SMILES, hydrogens last, ±0.1 kcal/mol)

**CC#CCC(=O)/N=C/c1ccc(F)cc1**

{"conformer": "1", "shape": "C3-C4-C5-O6 130°; C4-C5-N7-C8 133°; N7-C8-C9-C10 1°", "delta_e_kcal_per_mol": 0.00}
{"conformer": "2", "shape": "C3-C4-C5-O6 128°; C4-C5-N7-C8 135°; N7-C8-C9-C10 1°", "delta_e_kcal_per_mol": 0.01}
{"conformer": "3", "shape": "C3-C4-C5-O6 125°; C4-C5-N7-C8 129°; N7-C8-C9-C10 179°", "delta_e_kcal_per_mol": 0.04}
{"conformer": "4", "shape": "C3-C4-C5-O6 0°; C4-C5-N7-C8 179°; N7-C8-C9-C10 1°", "delta_e_kcal_per_mol": 0.95}
{"conformer": "5", "shape": "C3-C4-C5-O6 0°; C4-C5-N7-C8 -179°; N7-C8-C9-C10 0°", "delta_e_kcal_per_mol": 0.97}

**CC#CCC(=O)/N=C\c1ccc(F)cc1**

{"conformer": "1", "shape": "C3-C4-C5-O6 -122°; C4-C5-N7-C8 -97°; N7-C8-C9-C10 162°", "delta_e_kcal_per_mol": 0.00}
{"conformer": "2", "shape": "C3-C4-C5-O6 -123°; C4-C5-N7-C8 -97°; N7-C8-C9-C10 160°", "delta_e_kcal_per_mol": 0.13}

**C[Si](C)(C)C1(OC(F)(F)F)CCCCC1**

{"conformer": "1", "shape": "C1-Si2-C5-O6 75°; Si2-C5-O6-C7 -152°; C5-O6-C7-F8 72°; Si2 on C5 axial; O6 on C5 equatorial", "delta_e_kcal_per_mol": 0.00}
{"conformer": "2", "shape": "C1-Si2-C5-O6 -56°; Si2-C5-O6-C7 149°; C5-O6-C7-F8 -71°; Si2 on C5 axial; O6 on C5 equatorial", "delta_e_kcal_per_mol": 0.00}
{"conformer": "3", "shape": "C1-Si2-C5-O6 138°; Si2-C5-O6-C7 83°; C5-O6-C7-F8 78°; Si2 on C5 axial; O6 on C5 equatorial", "delta_e_kcal_per_mol": 0.19}
{"conformer": "4", "shape": "C1-Si2-C5-O6 -175°; Si2-C5-O6-C7 -49°; C5-O6-C7-F8 76°", "delta_e_kcal_per_mol": 3.94}

**CC(=O)NC[C@H](N)CC(F)(F)F**

{"conformer": "1", "shape": "C1-C2-N4-C5 179°; C2-N4-C5-C6 -143°; N4-C5-C6-N7 -56°; C5-C6-N7-H20 171°; C5-C6-C8-C9 -173°", "delta_e_kcal_per_mol": 0.00}
{"conformer": "2", "shape": "C1-C2-N4-C5 -179°; C2-N4-C5-C6 -146°; N4-C5-C6-N7 -55°; C5-C6-N7-H20 -72°; C5-C6-C8-C9 -174°", "delta_e_kcal_per_mol": 0.01}
{"conformer": "3", "shape": "C1-C2-N4-C5 -175°; C2-N4-C5-C6 -98°; N4-C5-C6-N7 66°; C5-C6-N7-H20 57°; C5-C6-C8-C9 -54°", "delta_e_kcal_per_mol": 0.03}
{"conformer": "4", "shape": "C1-C2-N4-C5 176°; C2-N4-C5-C6 81°; N4-C5-C6-N7 -173°; C5-C6-N7-H20 65°; C5-C6-C8-C9 -166°", "delta_e_kcal_per_mol": 0.55}
{"conformer": "5", "shape": "C1-C2-N4-C5 175°; C2-N4-C5-C6 -90°; N4-C5-C6-N7 52°; C5-C6-N7-H20 165°; C5-C6-C8-C9 -165°", "delta_e_kcal_per_mol": 1.00}